# Calculated isomers (isolated molecules, 298.15 K, ±1.6 kJ/mol)

## C19H24O2S

| isomer | ΔH relative to the lowest isomer listed (kJ/mol) |
| --- | --- |
| O=C(Cc1ccccc1)[C@@H]1CS[C@@]23CCC[C@@H]2COC[C@H]3C1 | 0.0 |
| O=C(Cc1ccccc1)[C@@H]1CS[C@@]23CCC[C@@H]2COC[C@@H]3C1 | 3.1 |
| O=C(Cc1ccccc1)[C@@H]1CS[C@@]23CCC[C@H]2COC[C@H]3C1 | 10.1 |
| O=C(Cc1ccccc1)[C@@H]1CS[C@@]23CCC[C@H]2COC[C@@H]3C1 | 78.0 |

## C6H8N4

| isomer | ΔH relative to the lowest isomer listed (kJ/mol) |
| --- | --- |
| N#CCc1cc(CN)[nH]n1 | 0.0 |
| c1nnc2c(n1)CCCN2 | 15.2 |
| C=Cc1nnc(C)c(N)n1 | 26.2 |
| c1nnc2c(n1)CNCC2 | 55.1 |
| c1nnnc2c1NCCC2 | 94.4 |

## C9H17NO2

| isomer | ΔH relative to the lowest isomer listed (kJ/mol) |
| --- | --- |
| CC(=O)CC[C@@H](CN)CC(C)=O | 0.0 |
| CC(=O)OCC[C@@H](CN)C1CC1 | 64.5 |
| CO[C@@H](CCC(N)=O)CC1CC1 | 71.8 |

## C15H18N2O5S

| isomer | ΔH relative to the lowest isomer listed (kJ/mol) |
| --- | --- |
| NC(=O)[C@@H]1O[C@@H]2CCCN[C@@]2(Oc2cccc(C(=O)O)c2)CS1 | 0.0 |
| NC(=O)[C@@H]1O[C@H]2CCCN[C@]2(Oc2cccc(C(=O)O)c2)CS1 | 10.4 |
| NC(=O)[C@@H]1O[C@@H]2CCCN[C@]2(Oc2cccc(C(=O)O)c2)CS1 | 11.7 |
| NC(=O)[C@@H]1O[C@H]2CCCN[C@@]2(Oc2cccc(C(=O)O)c2)CS1 | 19.6 |

## C15H20ClN3OS

| isomer | ΔH relative to the lowest isomer listed (kJ/mol) |
| --- | --- |
| O[C@@H]1S[C@@H]2CCC[C@@H](Cl)[C@H]2CC[C@H]1/C=N/c1ccncn1 | 0.0 |
| O[C@@H]1S[C@@H]2CCC[C@@H](Cl)[C@@H]2CC[C@@H]1/C=N\c1ccncn1 | 7.1 |
| O[C@@H]1S[C@@H]2CCC[C@H](Cl)[C@@H]2CC[C@@H]1/C=N/c1ccncn1 | 10.4 |
| O[C@@H]1S[C@@H]2CCC[C@H](Cl)[C@@H]2CC[C@@H]1/C=N\c1ccncn1 | 25.0 |

## C8H14O4

| isomer | ΔH relative to the lowest isomer listed (kJ/mol) |
| --- | --- |
| C=C(C)COC(=O)OCCCO | 0.0 |
| C=CCCOC(=O)OCCCO | 2.9 |
| COCOC(=O)OCC1CCC1 | 57.5 |